# Geometry and vibrations, computed (isolated molecules, Å, at the energy minimum)

## CC[C@H](F)Br, C3H6BrF

11
CC[C@H](F)Br
C 0.5025 1.1280 0.5529
H -0.1187 1.1701 1.4475
Br -1.2462 -2.2332 -1.3669
H -0.9731 -1.2074 0.8598
F 0.8518 -1.7304 0.2591
H 0.4772 0.2182 -1.4158
C -0.1427 0.2601 -0.5205
H 1.4778 0.7377 0.8345
H -1.1136 0.6590 -0.8115
C -0.3490 -1.1464 -0.0279
H 0.6341 2.1444 0.1888

Harmonic vibrations (cm^-1): 109, 198, 223, 312, 316, 467, 717, 791, 914, 997, 1072, 1142, 1156, 1253, 1303, 1359, 1405, 1420, 1484, 1508, 1517, 3049, 3066, 3107, 3120, 3130, 3142
Zero-point energy: 228.9 kJ/mol
Entropy at 298.15 K (vibrations below 60 cm^-1 counted as 60): 334.9 J/(mol K)
Rotational constants (GHz): 7.307, 1.562, 1.344

## O=C(Nc1ccccc1)c1nn[nH]n1, C8H7N5O

21
O=C(Nc1ccccc1)c1nn[nH]n1
H -1.1845 1.5871 -1.1885
H 0.3352 0.0134 2.4929
C 0.2859 -0.7166 -1.3771
C -0.8236 1.8109 2.6573
N 1.9672 -3.5554 -2.5222
C -1.0860 1.6530 -0.1185
N 2.2324 -3.7056 -1.2378
O -0.2430 -0.1023 -2.2786
H -0.7163 1.8631 3.7312
C -0.2309 0.7686 1.9624
C -0.3593 0.6849 0.5741
C 1.0626 -1.9679 -1.6289
H -2.0139 3.5944 2.5147
H -2.2379 3.4410 0.0553
N 0.2706 -0.4026 -0.0550
N 1.6576 -2.6916 -0.6504
N 1.2446 -2.4965 -2.8302
H 0.7707 -1.0427 0.5431
C -1.5509 2.7813 1.9752
C -1.6748 2.6928 0.5948
H 2.2942 -4.2094 -3.2136

Harmonic vibrations (cm^-1): 38, 49, 76, 95, 202, 215, 278, 314, 345, 413, 495, 515, 598, 625, 625, 634, 684, 704, 741, 768, 809, 837, 849, 896, 924, 986, 1007, 1016, 1034, 1050, 1061, 1110, 1129, 1174, 1190, 1201, 1214, 1272, 1278, 1336, 1351, 1360, 1462, 1485, 1530, 1542, 1597, 1650, 1655, 1772, 3170, 3189, 3198, 3212, 3253, 3585, 3654
Zero-point energy: 409.4 kJ/mol
Entropy at 298.15 K (vibrations below 60 cm^-1 counted as 60): 438.1 J/(mol K)
Rotational constants (GHz): 2.410, 0.329, 0.290

## CSC/N=C/c1ccc(Cl)cc1, C9H10ClNS

22
CSC/N=C/c1ccc(Cl)cc1
C 0.1022 -1.8411 3.0562
H -0.4344 2.3081 -3.9696
H 1.8870 -1.5747 1.9037
C -0.2227 2.7685 -3.0067
S 1.4663 2.4151 -2.4925
C -1.2043 -0.5701 0.9434
H 0.9606 0.2232 -3.2847
C -1.9291 -0.9917 2.0449
C 0.1764 -0.7778 0.8831
C -1.2673 -1.6258 3.0935
H -0.3074 3.8481 -3.1005
N 0.4409 0.2352 -1.2806
H 0.5938 -2.3343 3.8810
H -1.6936 -0.0775 0.1159
Cl -2.1730 -2.1572 4.4675
H 2.0399 -0.5505 -0.2298
H -2.9963 -0.8374 2.1019
H 2.3640 0.2637 -2.1912
C 0.8178 -1.4127 1.9447
C 0.9638 -0.3450 -0.2765
H -0.9251 2.4118 -2.2593
C 1.3404 0.6222 -2.3445

Harmonic vibrations (cm^-1): 27, 47, 58, 93, 127, 156, 178, 231, 280, 309, 346, 400, 417, 436, 509, 542, 640, 699, 723, 730, 772, 838, 850, 866, 916, 963, 979, 990, 998, 1013, 1034, 1067, 1118, 1120, 1188, 1233, 1252, 1299, 1312, 1328, 1355, 1400, 1436, 1471, 1479, 1495, 1530, 1617, 1645, 1696, 3004, 3011, 3049, 3087, 3139, 3157, 3180, 3204, 3216, 3217
Zero-point energy: 445.4 kJ/mol
Entropy at 298.15 K (vibrations below 60 cm^-1 counted as 60): 468.7 J/(mol K)
Rotational constants (GHz): 2.437, 0.227, 0.214